# Bond dissociation enthalpies, computed (isolated molecules, 298.15 K, some bonds left out, ±1.9 kJ/mol)

## NC1CCSCC1

| bond | radicals formed | bond dissociation enthalpy (kJ/mol) |
| --- | --- | --- |
| C-N | [NH2] (amino radical) + [CH]1CCSCC1 | 362.4 |
| C-H | N[C]1CCSCC1 + [H] (hydrogen atom) | 380.7 |
| C-H | NC1C[CH]SCC1 + [H] (hydrogen atom) | 389.9 |
| C-H | NC1[CH]CSCC1 + [H] (hydrogen atom) | 412.4 |
| N-H | [NH]C1CCSCC1 + [H] (hydrogen atom) | 421.8 |

## NC1CCSCCCN1

| bond | radicals formed | bond dissociation enthalpy (kJ/mol) |
| --- | --- | --- |
| C-N | [NH2] (amino radical) + [CH]1CCSCCCN1 | 331.7 |
| C-H | N[C]1CCSCCCN1 + [H] (hydrogen atom) | 371.3 |
| C-H | NC1CCSCC[CH]N1 + [H] (hydrogen atom) | 371.7 |
| C-H | NC1CCS[CH]CCN1 + [H] (hydrogen atom) | 375.4 |
| C-H | NC1C[CH]SCCCN1 + [H] (hydrogen atom) | 380.4 |
| N-H | NC1CCSCCC[N]1 + [H] (hydrogen atom) | 387.8 |
| C-H | NC1[CH]CSCCCN1 + [H] (hydrogen atom) | 396.0 |
| C-H | NC1CCSC[CH]CN1 + [H] (hydrogen atom) | 408.6 |
| N-H | [NH]C1CCSCCCN1 + [H] (hydrogen atom) | 419.1 |

## NC1CNC(NO)C1

| bond | radicals formed | bond dissociation enthalpy (kJ/mol) |
| --- | --- | --- |
| N-O | [NH]C1CC(N)CN1 + [OH] (hydroxyl radical) | 271.6 |
| C-N | NC1C[CH]NC1 + [NH]O | 285.1 |
| O-H | NC1CNC(N[O])C1 + [H] (hydrogen atom) | 315.1 |
| N-H | NC1CNC([N]O)C1 + [H] (hydrogen atom) | 344.0 |
| C-N | [NH2] (amino radical) + ONC1C[CH]CN1 | 357.0 |
| C-H | NC1[CH]NC(NO)C1 + [H] (hydrogen atom) | 375.4 |
| C-H | N[C]1CNC(NO)C1 + [H] (hydrogen atom) | 387.1 |
| N-H | NC1C[N]C(NO)C1 + [H] (hydrogen atom) | 400.9 |
| C-H | NC1[CH]C(NO)NC1 + [H] (hydrogen atom) | 418.2 |
| N-H | [NH]C1CNC(NO)C1 + [H] (hydrogen atom) | 421.7 |

## NC1CNCC(O)C1

| bond | radicals formed | bond dissociation enthalpy (kJ/mol) |
| --- | --- | --- |
| C-N | [NH2] (amino radical) + OC1C[CH]CNC1 | 368.3 |
| C-H | NC1[CH]NCC(O)C1 + [H] (hydrogen atom) | 386.8 |
| C-H | N[C]1CNCC(O)C1 + [H] (hydrogen atom) | 388.8 |
| C-H | NC1CN[CH]C(O)C1 + [H] (hydrogen atom) | 394.4 |
| N-H | NC1C[N]CC(O)C1 + [H] (hydrogen atom) | 405.3 |
| C-H | NC1CNC[C](O)C1 + [H] (hydrogen atom) | 409.4 |
| C-O | NC1C[CH]CNC1 + [OH] (hydroxyl radical) | 414.1 |
| C-H | NC1[CH]C(O)CNC1 + [H] (hydrogen atom) | 421.9 |
| N-H | [NH]C1CNCC(O)C1 + [H] (hydrogen atom) | 424.8 |
| O-H | NC1CNCC([O])C1 + [H] (hydrogen atom) | 447.1 |